Calculated reaction enthalpies from bond strengths (isolated molecules, 298.15 K, bond dissociation enthalpies in kcal/mol, machine-learned potential, ±0.6 kcal/mol):

CN(C)N1CCC([N+](=O)[O-])CC1 + hydrogen sulfide, S → O=[N+]([O-])C1CCN(S)CC1 + dimethylamine, CNC; broken N-N in CN(C)N1CCC([N+](=O)[O-])CC1 58.6, S-H in hydrogen sulfide, S 90.9; formed N-S in O=[N+]([O-])C1CCN(S)CC1 63.5, N-H in dimethylamine, CNC 93.8; ΔH 149.5 - 157.3 = -7.8 kcal/mol

CN(C)N1CCC(c2ccccc2)CC1 + hydrogen chloride, Cl → CN(C)N1CCC(c2ccccc2)C(Cl)C1 + hydrogen, [H][H]; broken C-H in CN(C)N1CCC(c2ccccc2)CC1 100.5, Cl-H in hydrogen chloride, Cl 103.0; formed C-Cl in CN(C)N1CCC(c2ccccc2)C(Cl)C1 86.9, H-H in hydrogen, [H][H] 104.1; ΔH 203.5 - 191.0 = 12.5 kcal/mol